**Geometry (calculated, gas phase, Å, at the energy minimum)**

Fc1ccc(C/C=C/C(F)F)cc1, C10H9F3

22
Fc1ccc(C/C=C/C(F)F)cc1
F -2.061 3.565 -1.465
C -1.406 2.651 -0.731
C -0.023 2.656 -0.736
C 0.644 1.705 0.028
C -0.056 0.768 0.785
C 0.676 -0.281 1.574
C 0.954 -1.547 0.813
C 0.614 -1.785 -0.451
C 0.942 -3.074 -1.107
F 1.712 -2.862 -2.211
F -0.193 -3.686 -1.547
C -1.449 0.796 0.762
C -2.137 1.737 0.005
H 0.509 3.388 -1.325
H 1.726 1.693 0.032
H 0.106 -0.537 2.470
H 1.628 0.120 1.931
H 1.481 -2.320 1.365
H 0.088 -1.058 -1.057
H 1.469 -3.770 -0.456
H -2.007 0.071 1.341
H -3.216 1.770 -0.018

Rotational constants (GHz): 1.355, 0.353, 0.329

C=Cc1ccc(SC)nn1, C7H8N2S

18
C=Cc1ccc(SC)nn1
C 0.811 3.474 -1.176
C 0.737 2.646 -0.131
C 0.337 1.237 -0.179
C -0.010 0.565 -1.368
C -0.369 -0.749 -1.279
C -0.365 -1.331 0.003
S -0.828 -3.012 0.146
C -0.679 -3.252 1.921
N -0.027 -0.663 1.096
N 0.325 0.625 1.002
H 0.576 3.162 -2.184
H 1.115 4.500 -1.042
H 0.979 2.997 0.864
H 0.008 1.076 -2.319
H -0.647 -1.331 -2.146
H 0.344 -3.083 2.241
H -0.967 -4.285 2.102
H -1.342 -2.576 2.450

Rotational constants (GHz): 3.991, 0.594, 0.519

C1C[C@H]2[C@H]3SCSC[C@@H]3C[C@H]2NCO1, C10H17NOS2

31
C1C[C@H]2[C@H]3SCSC[C@@H]3C[C@H]2NCO1
C 1.401 -1.236 2.411
C 0.213 -1.081 1.442
C 0.662 -0.686 0.038
C -0.482 -0.662 -0.988
S -1.667 -2.016 -0.827
C -2.730 -1.535 -2.203
S -3.525 0.072 -2.029
C -2.037 1.098 -1.983
C -1.086 0.734 -0.859
C 0.175 1.596 -0.820
C 1.211 0.791 -0.008
N 1.434 1.409 1.289
C 2.512 0.826 2.035
O 2.583 -0.588 1.984
H 1.677 -2.285 2.486
H 1.123 -0.889 3.413
H -0.316 -2.034 1.402
H -0.511 -0.358 1.823
H 1.439 -1.382 -0.280
H -0.045 -0.742 -1.991
H -2.161 -1.562 -3.133
H -3.526 -2.274 -2.262
H -2.396 2.122 -1.875
H -1.523 1.026 -2.945
H -1.624 0.796 0.091
H 0.014 2.579 -0.380
H 0.535 1.745 -1.840
H 2.177 0.792 -0.514
H 0.582 1.426 1.832
H 2.428 1.167 3.072
H 3.463 1.153 1.620

Rotational constants (GHz): 1.238, 0.341, 0.288

C1C[C@H]2[C@H]3SCSC[C@@H]3C[C@@H]2NCO1, C10H17NOS2

31
C1C[C@H]2[C@H]3SCSC[C@@H]3C[C@@H]2NCO1
C 1.021 -2.745 -1.093
C -0.035 -1.980 -0.306
C 0.028 -0.478 -0.565
C -1.116 0.380 0.034
S -2.581 -0.535 0.561
C -3.561 0.923 0.982
S -2.892 1.966 2.291
C -1.318 2.425 1.522
C -0.481 1.218 1.148
C 0.893 1.514 0.552
C 1.306 0.135 0.047
N 2.431 0.158 -0.880
C 2.601 -1.059 -1.638
O 2.345 -2.259 -0.925
H 0.767 -2.724 -2.160
H 1.041 -3.786 -0.776
H -1.011 -2.381 -0.595
H 0.090 -2.170 0.762
H 0.032 -0.309 -1.645
H -1.457 1.075 -0.740
H -4.525 0.566 1.336
H -3.719 1.518 0.081
H -0.811 3.043 2.263
H -1.509 3.044 0.642
H -0.360 0.588 2.033
H 1.595 1.929 1.276
H 0.813 2.207 -0.289
H 1.549 -0.473 0.928
H 3.276 0.343 -0.358
H 1.951 -1.037 -2.515
H 3.636 -1.099 -1.973

Rotational constants (GHz): 1.235, 0.334, 0.276

C=C(Br)CO/C=C/c1ccc(Cl)cc1, C11H10BrClO

24
C=C(Br)CO/C=C/c1ccc(Cl)cc1
C -0.188 0.834 3.447
C -0.780 -0.350 3.384
Br -2.487 -0.642 4.150
C -0.229 -1.598 2.756
O 1.020 -1.395 2.130
C 1.010 -0.895 0.868
C -0.039 -0.426 0.183
C 0.061 0.067 -1.195
C -0.884 0.984 -1.663
C -0.818 1.499 -2.951
C 0.207 1.089 -3.791
Cl 0.301 1.720 -5.400
C 1.152 0.166 -3.361
C 1.069 -0.346 -2.075
H 0.786 0.957 2.996
H -0.653 1.676 3.934
H -0.060 -2.342 3.534
H -0.952 -2.008 2.046
H 2.009 -0.909 0.457
H -1.009 -0.344 0.655
H -1.679 1.307 -1.004
H -1.552 2.209 -3.302
H 1.930 -0.160 -4.036
H 1.785 -1.093 -1.763

Rotational constants (GHz): 1.256, 0.132, 0.124

C1C[C@H]2SCS[C@@H]2N1, C5H9NS2

17
C1C[C@H]2SCS[C@@H]2N1
C -1.010 1.549 0.869
C -1.161 0.015 1.145
C 0.019 -0.551 0.373
S 0.016 -2.193 -0.340
C 1.490 -1.794 -1.331
S 1.528 -0.009 -1.782
C 0.084 0.420 -0.793
N 0.037 1.732 -0.173
H -0.731 2.104 1.761
H -1.949 1.958 0.501
H -1.127 -0.224 2.205
H -2.100 -0.359 0.738
H 0.936 -0.429 0.956
H 2.391 -2.024 -0.768
H 1.462 -2.393 -2.236
H -0.815 0.300 -1.402
H 0.932 1.895 0.277

Rotational constants (GHz): 2.291, 1.417, 0.923